Calculated geometry (gas phase, Å, at the energy minimum):

**C(=N/[C@@H]1CC[C@@H]2CC[C@@H]2C1)/c1ccc2ncccc2c1, C18H20N2**

Rotational constants (GHz): 0.656, 0.181, 0.156

40
C18H20N2
H -1.4623 1.9839 6.1472
H -0.6356 2.1634 -3.2187
C 1.8838 1.6163 -3.2660
H 0.8260 1.8801 -1.2836
H 1.9758 -0.1330 -0.7445
N 0.4434 -2.3065 -0.7108
H -0.0233 3.2601 4.5765
H 0.8314 2.1220 2.5249
H 0.6860 1.5437 -5.1936
H -0.5424 -0.4371 -0.4728
C 0.3691 -2.5977 0.5275
H 1.9304 2.7002 -3.3594
C -0.9643 -0.3884 3.9713
C -0.2090 1.1609 -3.1497
C 1.2899 -0.2101 -1.5912
H -1.6528 -1.8570 -2.2247
H 2.8947 1.2112 -3.2626
H 1.8155 -0.7883 -2.3558
C -1.3089 -1.7478 3.7780
C 0.0427 -1.0028 -1.2087
H 1.0773 -0.0283 -4.4764
H -1.9209 -2.2263 4.5288
H 0.9252 0.0406 1.1558
N -1.4273 0.2437 5.0870
C -1.0825 1.4996 5.2556
C 0.9468 1.1825 -2.1142
C 0.8594 1.0166 -4.2579
C -0.1466 0.2535 3.0096
H 0.6413 -3.6205 0.7887
C 0.2863 -0.4625 1.8690
C -1.3190 0.1393 -2.9767
H -0.2052 -1.7153 -3.2059
C -0.8624 -2.4218 2.6737
H -1.8499 0.0040 -3.9216
C -0.0721 -1.7780 1.6839
H -1.1180 -3.4647 2.5367
C 0.2034 1.6044 3.2387
H -2.0490 0.5327 -2.2633
C -0.2644 2.2293 4.3617
C -0.8121 -1.2017 -2.4565

**C(=N/[C@@H]1CC[C@H]2CC[C@@H]2C1)/c1ccc2ncccc2c1, C18H20N2**

Rotational constants (GHz): 0.609, 0.183, 0.155

40
C18H20N2
H -0.3549 3.3952 -0.0444
H 0.4651 1.5596 5.0998
C 1.4028 0.3470 2.0406
H 0.9691 1.2922 0.1709
C 0.8490 1.3234 1.2455
H 3.0857 -1.0240 2.0773
H -1.7823 -2.5484 -4.5739
H 1.5323 0.0991 -1.5667
C 1.2765 0.4533 3.4513
N -0.6961 3.4880 3.8375
C -0.4522 3.4250 1.0331
H 0.3655 -1.2087 -4.5587
C -0.0138 2.4810 3.2217
H -0.1920 -3.1125 0.7083
C 0.5788 1.4800 4.0282
C -1.5768 -1.8508 -3.7654
C -0.7614 -2.3468 -2.5519
C 0.0541 -2.8228 -0.3148
H 0.7922 -3.5425 -0.6774
C 2.1817 -0.8009 1.5103
C -1.2268 4.4136 3.0715
H 1.8597 -1.5460 -2.1064
C 0.1345 2.4034 1.8152
H -0.9291 -0.3189 -1.9418
C -1.1972 -2.8789 -1.2091
N 1.9385 -1.5792 0.5314
H -1.6000 5.2299 1.1025
C -0.4493 -0.7930 -3.9655
H -1.9905 -2.2501 -0.7951
C -0.1819 -0.9397 -2.4525
C -1.1344 4.4307 1.6603
H 0.0307 -2.9955 -2.9442
H 1.7366 -0.3044 4.0724
H -1.7640 5.2050 3.5801
H -2.5030 -1.3682 -3.4523
H 0.0177 -0.7400 0.1864
C 0.7303 -1.4404 -0.2645
C 1.1002 -0.9003 -1.6593
H -1.5753 -3.9017 -1.2498
H -0.7198 0.1875 -4.3505

**C(=N/[C@@H]1CC[C@@H]2CC[C@H]2O1)/[C@H]1CCCCS1, C13H21NOS**

Rotational constants (GHz): 0.959, 0.293, 0.246

37
C13H21NOS
C 0.3113 1.8664 -0.5061
H 0.7030 1.6882 0.5023
C -2.8156 -1.3821 1.4895
H -3.1349 -1.1623 0.4686
H 1.3021 -0.8481 -1.8949
H 0.8883 4.0826 0.5774
H 0.3446 4.9085 -0.9023
C -0.3539 -3.0698 0.9395
C -1.7836 -3.5810 0.7945
H -2.1094 -3.4383 -0.2403
H -2.4827 -3.0680 2.7665
H 3.0024 2.2071 -0.1827
H 3.3516 2.9314 -1.7571
N 1.9462 -0.4519 0.0459
C -2.7654 -2.8826 1.7282
C -0.2275 -1.5796 0.6307
C 0.4801 3.9436 -0.4228
H -3.7652 -3.2977 1.5815
H -3.5128 -0.8959 2.1707
C 2.6388 2.3167 -1.2065
O 0.1490 0.6300 -1.1652
H -1.4005 2.9610 0.4676
H 3.4508 0.3864 -1.8280
H 2.2520 1.0736 -2.9246
H 0.0067 -3.2543 1.9550
C 1.2225 2.8391 -1.2141
C 2.5096 0.9330 -1.8725
H -1.8019 -4.6550 0.9838
H -1.3209 3.0574 -1.3167
H 0.2993 -3.6190 0.2560
H -0.5734 -1.3605 -0.3780
H 1.6474 -1.4617 1.7530
S -1.2229 -0.5785 1.7811
C -0.7436 2.9644 -0.3978
H 0.8713 2.9087 -2.2488
C 1.1978 -1.1329 0.8145
C 1.4393 0.0210 -1.2478